## Reaction enthalpies from bond strengths (computed, isolated molecules, 298.15 K, bond dissociation enthalpies in kJ/mol, ±2 kJ/mol)

NC(Cl)C(=O)NCS + methane, C → CC(N)C(=O)NCS + hydrogen chloride, Cl: ΔH -18.1 kJ/mol
  broken: C-Cl in NC(Cl)C(=O)NCS 299.8, C-H in methane, C 438.0
  formed: C-C in CC(N)C(=O)NCS 324.8, Cl-H in hydrogen chloride, Cl 431.1